Calculated reaction thermochemistry (gas phase, 298.15 K, ±1 kcal/mol)

reaction                                                                                                                      heat of reaction (kcal/mol)  ΔG (kcal/mol)
O=C(Nc1ccnnc1C(F)(F)F)c1ccccc1 + C (methane) -> Cc1ccccc1 (toluene) + O=CNc1ccnnc1C(F)(F)F                                    9.7                          6.2
O=C(Nc1ccnnc1C(F)(F)F)c1ccccc1 + O (water) -> Nc1ccnnc1C(F)(F)F + O=C(O)c1ccccc1 (benzoic acid)                               -0.7                         -2.8
O=C(Nc1ccnnc1C(F)(F)F)c1ccccc1 + O[N+](=O)[O-] (nitric acid) -> O=C(Nc1cc([N+](=O)[O-])nnc1C(F)(F)F)c1ccccc1 + O (water)      -23.6                        -22.1
O=C(Nc1ccnnc1C(F)(F)F)c1ccccc1 + C (methane) -> Cc1nnccc1NC(=O)c1ccccc1 + FC(F)F (fluoroform)                                 -0.3                         -2.3
O=C(Nc1ccno1)n1nc(O)nc1OC(F)(F)F + O[N+](=O)[O-] (nitric acid) -> O=C(Nc1oncc1[N+](=O)[O-])n1nc(O)nc1OC(F)(F)F + O (water)    -23.1                        -21.1
O=C(Nc1ccno1)n1nc(O)nc1OC(F)(F)F + O (water) -> Nc1ccno1 + O=C(O)n1nc(O)nc1OC(F)(F)F                                          4.5                          2.8
O=C(Nc1ccno1)n1nc(O)nc1OC(F)(F)F + ClCl (chlorine) -> O=C(Nc1oncc1Cl)n1nc(O)nc1OC(F)(F)F + Cl (hydrogen chloride)             -19.9                        -19.3
O=C(Nc1ccno1)n1nc(O)nc1OC(F)(F)F + O[N+](=O)[O-] (nitric acid) -> O=C(Nc1cc([N+](=O)[O-])no1)n1nc(O)nc1OC(F)(F)F + O (water)  -20.9                        -19.2
O=C(Nc1ccns1)c1cc[nH]n1 + ClCl (chlorine) -> O=C(Nc1ccns1)c1n[nH]cc1Cl + Cl (hydrogen chloride)                               -22.7                        -22.0
O=C(Nc1ccns1)c1cc[nH]n1 + O (water) -> Nc1ccns1 + O=C(O)c1cc[nH]n1                                                            8.4                          6.6
O=C(Nc1ccns1)c1cc[nH]n1 + O[N+](=O)[O-] (nitric acid) -> O=C(Nc1ccns1)c1n[nH]cc1[N+](=O)[O-] + O (water)                      -18.7                        -17.1
O=C(Nc1ccns1)c1nnn[nH]1 + C (methane) -> Cc1nnn[nH]1 + O=CNc1ccns1                                                            7.2                          4.5
O=C(Nc1ccns1)c1nnn[nH]1 + ClCl (chlorine) -> O=C(Nc1cc(Cl)ns1)c1nnn[nH]1 + Cl (hydrogen chloride)                             -28.8                        -28.2
O=C(Nc1ccns1)c1nnn[nH]1 + O (water) -> Nc1ccns1 + O=C(O)c1nnn[nH]1                                                            9.2                          7.4
O=C(Nc1ccns1)c1nnn[nH]1 + O[N+](=O)[O-] (nitric acid) -> O=C(Nc1sncc1[N+](=O)[O-])c1nnn[nH]1 + O (water)                      -29.2                        -27.4
O=C(Nc1ccoc1)NC1CCC(CCO)C1 + ClCl (chlorine) -> O=C(Nc1ccoc1)NC1CCC(Cl)(CCO)C1 + Cl (hydrogen chloride)                       -31.1                        -31.7
O=C(Nc1ccoc1)NC1CCC(CCO)C1 + O (water) -> Nc1ccoc1 + O=C(O)NC1CCC(CCO)C1                                                      3.3                          0.0
O=C(Nc1ccoc1)NC1CCC(CCO)C1 -> C=CC1CCC(NC(=O)Nc2ccoc2)C1 + O (water)                                                          10.6                         -3.4
O=C(Nc1ccoc1)NC1CCC(CCO)C1 + O[N+](=O)[O-] (nitric acid) -> O=C(Nc1cocc1[N+](=O)[O-])NC1CCC(CCO)C1 + O (water)                -28.7                        -29.1
O=C(Nc1ccsc1)NC1CCOCC2SCCC12 + ClCl (chlorine) -> O=C(Nc1cscc1Cl)NC1CCOCC2SCCC12 + Cl (hydrogen chloride)                     -29.1                        -28.4
O=C(Nc1ccsc1)NC1CCOCC2SCCC12 + ClCl (chlorine) -> O=C(Nc1ccsc1Cl)NC1CCOCC2SCCC12 + Cl (hydrogen chloride)                     -25.9                        -25.5
O=C(Nc1ccsc1)NC1CCOCC2SCCC12 + O (water) -> NC1CCOCC2SCCC12 + O=C(O)Nc1ccsc1                                                  4.3                          2.5
O=C(Nc1ccsc1)NC1CCOCC2SCCC12 + O[N+](=O)[O-] (nitric acid) -> O=C(Nc1cscc1[N+](=O)[O-])NC1CCOCC2SCCC12 + O (water)            -32.2                        -30.0